## Bond strengths (calculated, gas phase, 298.15 K, ±2 kJ/mol)

### CN(C)C(=O)CCl

bond: radicals formed | bond dissociation enthalpy (kJ/mol)
C-Cl: [CH2]C(=O)N(C)C + [Cl] | 329.2
C-C: CN(C)[C]=O + [CH2]Cl | 338.2
C-N: [CH3] + C[N]C(=O)CCl | 371.1
C-N: C[N]C + O=[C]CCl | 377.9
C-H: [CH2]N(C)C(=O)CCl + [H] | 388.5
C-H: CN(C)C(=O)[CH]Cl + [H] | 393.3

### CN(C)C(=O)CN

C-C: CN(C)[C]=O + [CH2]N | 327.6
C-H: CN(C)C(=O)[CH]N + [H] | 340.8
C-N: [CH2]C(=O)N(C)C + [NH2] | 348.3
C-N: [CH3] + C[N]C(=O)CN | 368.9
C-N: C[N]C + NC[C]=O | 375.8
C-H: [CH2]N(C)C(=O)CN + [H] | 384.8
N-H: CN(C)C(=O)C[NH] + [H] | 417.0

### CN(CBr)C(=O)CO

C-Br: [CH2]N(C)C(=O)CO + [Br] | 268.6
C-H: CN(CBr)C(=O)[CH]O + [H] | 353.5
C-C: CN([C]=O)CBr + [CH2]O | 358.0
C-N: C[N]C(=O)CO + [CH2]Br | 385.3
C-O: [CH2]C(=O)N(C)CBr + [OH] | 386.1
C-N: [CH3] + O=C(CO)[N]CBr | 388.4
C-N: C[N]CBr + O=[C]CO | 396.7
C-H: [CH2]N(CBr)C(=O)CO + [H] | 399.5
C-H: CN([CH]Br)C(=O)CO + [H] | 404.6
O-H: CN(CBr)C(=O)C[O] + [H] | 454.0

### CN(CC#N)C(=O)CF

C-N: C[N]C(=O)CF + [CH2]C#N | 334.0
C-C: CN([C]=O)CC#N + [CH2]F | 353.7
C-H: CN([CH]C#N)C(=O)CF + [H] | 354.8
C-N: C[N]CC#N + O=[C]CF | 380.1
C-N: [CH3] + N#CC[N]C(=O)CF | 383.4
C-H: [CH2]N(CC#N)C(=O)CF + [H] | 397.1
C-H: CN(CC#N)C(=O)[CH]F + [H] | 397.1
C-F: [CH2]C(=O)N(C)CC#N + [F] | 440.5
C-C: [CH2]N(C)C(=O)CF + [C]#N | 459.6

### CN(CC#N)C(=O)CN

C-N: C[N]C(=O)CN + [CH2]C#N | 333.0
C-C: CN([C]=O)CC#N + [CH2]N | 335.2
C-H: CN(CC#N)C(=O)[CH]N + [H] | 335.9
C-N: [CH2]C(=O)N(C)CC#N + [NH2] | 347.8
C-H: CN([CH]C#N)C(=O)CN + [H] | 358.6
C-N: C[N]CC#N + NC[C]=O | 378.7
C-N: [CH3] + N#CC[N]C(=O)CN | 380.4
C-H: [CH2]N(CC#N)C(=O)CN + [H] | 396.9
N-H: CN(CC#N)C(=O)C[NH] + [H] | 420.2
C-C: [CH2]N(C)C(=O)CN + [C]#N | 457.5

### CN(CC#N)C(=O)CO

C-N: C[N]C(=O)CO + [CH2]C#N | 337.4
C-H: CN(CC#N)C(=O)[CH]O + [H] | 354.6
C-H: CN([CH]C#N)C(=O)CO + [H] | 355.5
C-C: CN([C]=O)CC#N + [CH2]O | 357.2
C-N: [CH3] + N#CC[N]C(=O)CO | 386.7
C-O: [CH2]C(=O)N(C)CC#N + [OH] | 387.7
C-N: C[N]CC#N + O=[C]CO | 391.9
C-H: [CH2]N(CC#N)C(=O)CO + [H] | 395.8
C-C: [CH2]N(C)C(=O)CO + [C]#N | 456.7
O-H: CN(CC#N)C(=O)C[O] + [H] | 458.5